## Vibrations of COCNCNC(C)=O, C5H12N2O2, calculated (gas phase, harmonic)

Frequencies (harmonic, cm-1): 12, 38, 71, 82, 106, 144, 221, 255, 299, 365, 413, 476, 548, 588, 630, 643, 716, 883, 951, 993, 1005, 1044, 1060, 1112, 1122, 1181, 1197, 1206, 1243, 1282, 1289, 1365, 1396, 1411, 1428, 1477, 1481, 1493, 1496, 1501, 1516, 1523, 1524, 1553, 1748, 2997, 3002, 3052, 3054, 3057, 3067, 3129, 3142, 3151, 3166, 3563, 3629
Zero-point energy: 479 kJ/mol
Entropy at 298.15 K (vibrations below 60 cm^-1 counted as 60): 436.0 J/(mol K)
Rotational constants (GHz): 2.862, 0.847, 0.694